## Deprotonation enthalpies (computed, isolated molecules, 298.15 K, from a machine-learned potential, ±0.03 eV)

### O=C(Cc1onnc1F)OCO

ion formed             atom  deprotonation enthalpy (eV)
O=C([CH-]c1onnc1F)OCO  C     14.326

### O=C(Cn1cc(CO)c2cnncc21)c1ccccc1Br

ion formed                             atom  deprotonation enthalpy (eV)
O=C([CH-]n1cc(CO)c2cnncc21)c1ccccc1Br  C     14.510
O=C(Cn1cc(C[O-])c2cnncc21)c1ccccc1Br   O     15.531

### O=C(F)C1CCCNC1

ion formed         atom  deprotonation enthalpy (eV)
O=C(F)[C-]1CCCNC1  C     15.523
O=C(F)C1CCC[N-]C1  N     16.383

### O=C(NC(=O)c1nnon1)Nc1ccccc1Sc1ccccc1

ion formed                               atom  deprotonation enthalpy (eV)
O=C([N-]C(=O)c1nnon1)Nc1ccccc1Sc1ccccc1  N     14.136
O=C([N-]c1ccccc1Sc1ccccc1)NC(=O)c1nnon1  N     14.451

### O=C(NC(=O)c1nnon1)OC(O)F

ion formed                   atom  deprotonation enthalpy (eV)
O=C([N-]C(=O)c1nnon1)OC(O)F  N     13.886

### O=C(NC(F)F)c1cocn1

ion formed             atom  deprotonation enthalpy (eV)
O=C([N-]C(F)F)c1cocn1  N     14.819

### O=C(NC(NO)c1nnon1)Oc1nnon1

ion formed                     atom  deprotonation enthalpy (eV)
O=C([N-]C(NO)c1nnon1)Oc1nnon1  N     14.059
O=C(NC([N-]O)c1nnon1)Oc1nnon1  N     15.078

### O=C(NC1(C=NO)CCCCCC1)OB(O)c1ccon1

ion formed                            atom  deprotonation enthalpy (eV)
O=C(NC1(C=NO)CCCCCC1)OB([O-])c1ccon1  O     14.462
O=C([N-]C1(C=NO)CCCCCC1)OB(O)c1ccon1  N     14.732

### O=C(NC1(F)CCOC1Sc1ccccn1)N1CCCNC1

ion formed                            atom  deprotonation enthalpy (eV)
O=C([N-]C1(F)CCOC1Sc1ccccn1)N1CCCNC1  N     14.824
O=C(NC1(F)CCOC1Sc1ccccn1)N1CCC[N-]C1  N     15.857

### O=C(NC1(O)CC(OC(F)(F)F)C1)C1CCOCO1

ion formed                             atom  deprotonation enthalpy (eV)
O=C([N-]C1(O)CC(OC(F)(F)F)C1)C1CCOCO1  N     14.751
O=C(NC1([O-])CC(OC(F)(F)F)C1)C1CCOCO1  O     15.173
O=C(NC1(O)CC(OC(F)(F)F)C1)[C-]1CCOCO1  C     15.544